Isomers (computed, gas phase, 298.15 K)

C10H10N2O3S (±1.1 kJ/mol)

isomer,enthalpy above the lowest of these (kJ/mol)
CS[C@H]1NC(=O)[C@@H]1c1ccc([N+](=O)[O-])cc1,0
CS[C@H]1NC(=O)[C@H]1c1ccc([N+](=O)[O-])cc1,1

C15H14BN5O2 (±4 kJ/mol)

isomer,enthalpy above the lowest of these (kJ/mol)
OB(O)c1cncc(Nc2cccc(/C=C/c3cn[nH]c3)n2)c1,0
C#COB(O)c1ccc(/N=N/c2cnnc3c2CC3)c(NC)c1,503

C10H21NSi (±0.9 kJ/mol)

isomer,enthalpy above the lowest of these (kJ/mol)
C=CC/C=C/N(C)C[Si](C)(C)C,0
C=CC/C=C\N(C)C[Si](C)(C)C,11

C4H9BN3O2P (±2 kJ/mol)

isomer,enthalpy above the lowest of these (kJ/mol)
CP(C)OB(O)c1ncn[nH]1,0
C[P@](CB(O)O)c1nnc[nH]1,51
CP(C)n1nncc1B(O)O,74

C10H14O4 (±1 kJ/mol)

isomer,enthalpy above the lowest of these (kJ/mol)
C=C[C@H](C[C@@H](C=C)C(=O)O)OC(C)=O,0
C=C[C@@H](C[C@@H](C=C)C(=O)O)OC(C)=O,3

C11H18O3 (±3 kJ/mol)

isomer,enthalpy above the lowest of these (kJ/mol)
C=C[C@H](OC(=O)CCC(C)=O)C(C)C,0
C=C[C@H](OC(=O)CC(C)=O)C(C)(C)C,9
C=C[C@H](OC(=O)CC(C)(C)C)C(C)=O,9
C=C[C@H](OC(=O)CCCO)C1CCC1,114
C=C[C@H](OC(=O)CC(C)(C)C)[C@H]1CO1,128
C=C[C@H](COC)OC(=O)CC1CCC1,160

C5H6N2O (±1.5 kJ/mol)

isomer,enthalpy above the lowest of these (kJ/mol)
CC(=O)c1ncc[nH]1,0
COc1cncnc1,96
CO/C=C/C=N\C#N,189

C8H12O4 (±0.9 kJ/mol)

isomer,enthalpy above the lowest of these (kJ/mol)
CO[C@H](O)[C@H](O)Cc1ccco1,0
CO[C@H](O)[C@@H](O)Cc1ccco1,3